# Effects of one substituent (calculated, isolated molecules, 298.15 K, ±0.6 kcal/mol)

## Bond dissociation enthalpy

substituent: molecule, product, bond dissociation enthalpy (kcal/mol)
2-thienyl: OCCc1ccc(-c2cccs2)o1, OCCc1c[c]c(-c2cccs2)o1 + [H], 120.1
bromo: OCCc1ccc(Br)o1, OCCc1c[c]c(Br)o1 + [H], 121.1
isopropyl: CC(C)c1ccc(CCO)o1, CC(C)c1[c]cc(CCO)o1 + [H], 119.7
cyclobutyl: OCCc1ccc(C2CCC2)o1, OCCc1c[c]c(C2CCC2)o1 + [H], 119.8
4-(trifluoromethyl)phenyl: OCCc1ccc(-c2ccc(C(F)(F)F)cc2)o1, OCCc1c[c]c(-c2ccc(C(F)(F)F)cc2)o1 + [H], 119.6
4-chlorophenyl: OCCc1ccc(-c2ccc(Cl)cc2)o1, OCCc1c[c]c(-c2ccc(Cl)cc2)o1 + [H], 119.6
H: OCCc1ccco1, OCCc1c[c]co1 + [H], 119.9
chloro: OCCc1ccc(Cl)o1, OCCc1c[c]c(Cl)o1 + [H], 121.2

## Deprotonation enthalpy

substituent: molecule, product, deprotonation enthalpy (kcal/mol)
methylsulfonyl: CS(=O)(=O)COc1cccc(Cl)c1, CS(=O)(=O)[CH-]Oc1cccc(Cl)c1, 355.7
cyano: N#CCOc1cccc(Cl)c1, N#C[CH-]Oc1cccc(Cl)c1, 359.3
carbamoyl: NC(=O)COc1cccc(Cl)c1, NC(=O)[CH-]Oc1cccc(Cl)c1, 365.2
carboxy: O=C(O)COc1cccc(Cl)c1, O=C(O)[CH-]Oc1cccc(Cl)c1, 356.0
nitro: O=[N+]([O-])COc1cccc(Cl)c1, O=[N+]([O-])[CH-]Oc1cccc(Cl)c1, 345.9
methoxycarbonyl: COC(=O)COc1cccc(Cl)c1, COC(=O)[CH-]Oc1cccc(Cl)c1, 359.2
acetyl: CC(=O)COc1cccc(Cl)c1, CC(=O)[CH-]Oc1cccc(Cl)c1, 354.0
formyl: O=CCOc1cccc(Cl)c1, O=C[CH-]Oc1cccc(Cl)c1, 350.0

vinyl: C=Cc1cc2cccc(Cl)c2[nH]1, C=Cc1cc2cccc(Cl)c2[n-]1, 342.8
carboxy: O=C(O)c1cc2cccc(Cl)c2[nH]1, O=C(O)c1cc2cccc(Cl)c2[n-]1, 330.2
cyclopropyl: Clc1cccc2cc(C3CC3)[nH]c12, Clc1cccc2cc(C3CC3)[n-]c12, 343.0
acetoxy: CC(=O)Oc1cc2cccc(Cl)c2[nH]1, CC(=O)Oc1cc2cccc(Cl)c2[n-]1, 334.6
methylthio: CSc1cc2cccc(Cl)c2[nH]1, CSc1cc2cccc(Cl)c2[n-]1, 340.7
dimethylamino: CN(C)c1cc2cccc(Cl)c2[nH]1, CN(C)c1cc2cccc(Cl)c2[n-]1, 342.5
H: Clc1cccc2cc[nH]c12, Clc1cccc2cc[n-]c12, 345.7
phenyl: Clc1cccc2cc(-c3ccccc3)[nH]c12, Clc1cccc2cc(-c3ccccc3)[n-]c12, 339.6